Distorted molecules, calculated forces (eV/Å, ±0.009) and positions (Å). Atoms in the order of the SMILES, hydrogens last

NC[C@](N)(O)COC(F)(F)F

Energy above the relaxed shape: 1.173 eV

N1: force (0.481, 1.538, -0.504); at (-2.394, -1.348, -0.216)
C2: force (1.223, -3.999, -2.988); at (-1.542, -0.105, 0.015)
C3: force (-1.077, 3.855, 2.166); at (-0.165, -0.712, 0.421)
N4: force (-1.804, -1.213, 0.464); at (0.446, -1.669, -0.423)
O5: force (0.470, 0.427, -1.424); at (-0.415, -1.262, 1.740)
C6: force (1.995, -4.409, -2.293); at (0.782, 0.551, 0.625)
O7: force (1.364, 1.134, 1.700); at (0.987, 1.051, -0.767)
C8: force (-4.602, 0.727, 2.001); at (1.942, 2.063, -0.795)
F9: force (1.670, -0.433, 0.362); at (3.066, 1.758, -0.279)
F10: force (0.335, 0.527, -0.519); at (2.043, 2.474, -2.011)
F11: force (1.224, -1.663, -1.938); at (1.415, 3.142, 0.056)
H12: force (-0.369, -0.229, -0.203); at (-3.220, -1.018, -0.686)
H13: force (-0.007, -0.097, 0.400); at (-2.698, -1.690, 0.678)
H14: force (-0.375, 1.505, 1.770); at (-2.011, 0.539, 0.668)
H15: force (-0.577, -0.202, 0.473); at (-1.337, 0.384, -0.958)
H16: force (0.897, 0.428, 0.258); at (-0.344, -2.253, -0.779)
H17: force (0.560, 0.521, -0.903); at (0.857, -1.217, -1.198)
H18: force (0.501, -0.924, 0.827); at (0.330, -1.849, 1.750)
H19: force (-0.898, 0.844, -0.483); at (1.754, 0.090, 0.993)
H20: force (-1.012, 1.664, 0.834); at (0.444, 1.226, 1.329)

NC(=O)/N=C\C=C\Oc1ccccc1

Energy above the relaxed shape: 1.658 eV

N1: force (-0.334, -0.644, -1.298); at (-2.774, 2.229, -2.307)
C2: force (-3.768, -0.039, 1.113); at (-1.430, 1.878, -2.351)
O3: force (2.805, 2.296, 1.942); at (-0.614, 2.348, -1.650)
N4: force (1.471, -4.988, -3.585); at (-1.277, 0.818, -3.104)
C5: force (-0.660, 3.589, 2.482); at (-0.644, -0.274, -2.760)
C6: force (0.537, -5.564, -5.391); at (-0.114, -0.459, -1.367)
C7: force (0.710, 2.941, 5.203); at (0.470, -1.710, -1.289)
O8: force (-0.540, 0.542, -2.504); at (1.096, -2.157, -0.056)
C9: force (-4.604, -3.748, 1.409); at (1.135, -1.275, 1.014)
C10: force (2.169, 1.041, 0.127); at (1.804, -0.134, 1.026)
C11: force (-0.461, 0.878, -0.817); at (1.896, 0.579, 2.221)
C12: force (0.855, 1.213, 0.173); at (1.090, 0.217, 3.283)
C13: force (-0.195, -1.823, -2.726); at (0.303, -0.900, 3.272)
C14: force (3.415, 3.482, -0.156); at (0.234, -1.705, 2.104)
H15: force (-0.257, 1.354, 0.749); at (-2.951, 3.109, -1.925)
H16: force (0.847, 0.024, 0.634); at (-3.384, 2.002, -3.101)
H17: force (-0.017, -0.603, -0.664); at (-0.473, -1.035, -3.475)
H18: force (-0.239, 2.336, 2.587); at (-0.221, 0.227, -0.651)
H19: force (-0.062, -0.990, -1.487); at (0.630, -2.449, -1.994)
H20: force (0.166, 0.434, -0.114); at (2.398, 0.080, 0.156)
H21: force (-0.199, -0.362, 0.415); at (2.469, 1.508, 2.189)
H22: force (0.154, 0.156, 0.669); at (1.043, 0.885, 4.112)
H23: force (-0.969, -0.197, 1.373); at (-0.251, -1.195, 4.100)
H24: force (-0.826, -1.329, -0.132); at (-0.338, -2.566, 2.008)

O=C(O)C/C=C/Oc1ccccc1

Energy above the relaxed shape: 0.155 eV

O1: force (0.017, 0.007, 0.018); at (-0.471, -1.952, -3.720)
C2: force (-0.118, 0.083, -0.063); at (-1.581, -1.804, -3.285)
O3: force (0.016, -0.019, 0.003); at (-2.602, -2.632, -3.594)
C4: force (-1.460, 1.257, -1.177); at (-2.039, -0.700, -2.367)
C5: force (-0.057, 0.028, -0.098); at (-0.915, 0.156, -1.889)
C6: force (-0.013, -0.003, 0.026); at (-0.730, 0.412, -0.599)
O7: force (-0.013, -0.015, -0.032); at (0.224, 1.299, -0.182)
C8: force (0.015, -0.001, 0.040); at (0.822, 1.046, 1.027)
C9: force (0.009, 0.015, 0.004); at (1.345, 2.146, 1.699)
C10: force (-0.005, -0.016, -0.019); at (1.989, 1.961, 2.914)
C11: force (-0.002, 0.003, -0.014); at (2.110, 0.686, 3.462)
C12: force (0.009, 0.005, 0.024); at (1.589, -0.404, 2.777)
C13: force (-0.014, -0.007, -0.027); at (0.947, -0.234, 1.554)
H14: force (-0.001, 0.006, 0.010); at (-2.240, -3.296, -4.194)
H15: force (1.709, -1.388, 1.307); at (-2.847, -0.061, -2.987)
H16: force (-0.076, 0.052, -0.035); at (-2.584, -1.150, -1.537)
H17: force (-0.018, -0.015, 0.019); at (-0.246, 0.589, -2.620)
H18: force (-0.001, 0.006, -0.003); at (-1.348, -0.009, 0.187)
H19: force (-0.004, -0.002, 0.002); at (1.238, 3.127, 1.259)
H20: force (0.000, 0.005, 0.006); at (2.395, 2.816, 3.435)
H21: force (-0.001, -0.005, 0.005); at (2.611, 0.546, 4.408)
H22: force (-0.001, -0.002, 0.001); at (1.690, -1.399, 3.186)
H23: force (0.005, 0.003, 0.004); at (0.572, -1.087, 1.007)

N#Cc1ccc(C[C@H](F)Cl)cc1

Energy above the relaxed shape: 0.316 eV

N1: force (-0.257, 2.002, -0.786); at (1.182, -4.234, 2.225)
C2: force (0.064, -2.449, 1.006); at (0.968, -3.167, 1.771)
C3: force (1.177, 0.755, -1.157); at (0.612, -1.919, 1.191)
C4: force (1.446, 0.747, -1.653); at (-0.513, -1.203, 1.608)
C5: force (-0.372, -0.333, 0.574); at (-0.762, 0.037, 1.031)
C6: force (-1.119, 0.072, 0.325); at (0.070, 0.582, 0.043)
C7: force (1.180, 1.599, -1.303); at (-0.305, 1.884, -0.558)
C8: force (0.806, -0.260, -0.008); at (-1.098, 1.725, -1.854)
F9: force (-0.598, 0.298, 0.400); at (-0.296, 1.076, -2.783)
Cl10: force (-0.025, -0.047, -0.034); at (-1.540, 3.309, -2.502)
C11: force (0.778, -2.314, 1.831); at (1.137, -0.135, -0.433)
C12: force (-0.651, 0.784, -0.419); at (1.465, -1.392, 0.180)
H13: force (-1.174, -0.578, 1.348); at (-1.136, -1.622, 2.319)
H14: force (0.315, 0.119, -0.340); at (-1.638, 0.566, 1.408)
H15: force (-1.160, -0.921, 0.404); at (0.616, 2.506, -0.842)
H16: force (-0.142, -0.070, 0.376); at (-0.895, 2.521, 0.086)
H17: force (0.009, -0.093, -0.144); at (-2.013, 1.157, -1.718)
H18: force (0.415, 0.394, -0.823); at (1.811, 0.262, -1.140)
H19: force (-0.693, 0.297, 0.405); at (2.356, -1.942, -0.172)